## Calculated reaction enthalpies from bond strengths (gas phase, 298.15 K, bond dissociation enthalpies in kJ/mol, from a machine-learned potential, ±1.8 kJ/mol)

Fc1ccc(CS)cc1 + Cl (hydrogen chloride) → Fc1ccc(C(S)Cl)cc1 + [H][H] (hydrogen); broken C-H in Fc1ccc(CS)cc1 352.4, Cl-H in Cl (hydrogen chloride) 431.1; formed C-Cl in Fc1ccc(C(S)Cl)cc1 277.6, H-H in [H][H] (hydrogen) 435.4; ΔH 783.5 - 713.0 = 70.5 kJ/mol

SCC1CCC1 + O (water) → OC(S)C1CCC1 + [H][H] (hydrogen); broken C-H in SCC1CCC1 391.8, O-H in O (water) 496.4; formed C-O in OC(S)C1CCC1 380.4, H-H in [H][H] (hydrogen) 435.4; ΔH 888.2 - 815.8 = 72.4 kJ/mol

SCCl + OO (hydrogen peroxide) → O (water) + OC(S)Cl; broken H-C in SCCl 389.9, O-O in OO (hydrogen peroxide) 209.5; formed H-O in O (water) 496.4, C-O in OC(S)Cl 381.9; ΔH 599.4 - 878.3 = -278.9 kJ/mol

SCS + CCl (chloromethane) → CSCS + Cl (hydrogen chloride); broken S-H in SCS 362.5, C-Cl in CCl (chloromethane) 349.7; formed S-C in CSCS 310.8, H-Cl in Cl (hydrogen chloride) 431.1; ΔH 712.2 - 741.9 = -29.7 kJ/mol

SCc1ccncc1 + CCl (chloromethane) → CS (methanethiol) + ClCc1ccncc1; broken S-C in SCc1ccncc1 262.7, C-Cl in CCl (chloromethane) 349.7; formed S-C in CS (methanethiol) 311.1, C-Cl in ClCc1ccncc1 299.2; ΔH 612.4 - 610.3 = 2.1 kJ/mol

[SiH3]CS + Cl (hydrogen chloride) → [SiH3]C(S)Cl + [H][H] (hydrogen); broken C-H in [SiH3]CS 374.1, Cl-H in Cl (hydrogen chloride) 431.1; formed C-Cl in [SiH3]C(S)Cl 296.4, H-H in [H][H] (hydrogen) 435.4; ΔH 805.2 - 731.8 = 73.4 kJ/mol

C#CCCS(N)(=O)=O + N (ammonia) → NCCS(N)(=O)=O + C#C (acetylene); broken C-C in C#CCCS(N)(=O)=O 518.2, N-H in N (ammonia) 448.6; formed C-N in NCCS(N)(=O)=O 358.6, C-H in C#C (acetylene) 557.2; ΔH 966.8 - 915.8 = 51.0 kJ/mol